Interaction energies (calculated, gas phase, molecules kept rigid in the shapes that they have in contact, zero with the same shapes far apart, ±0.4 kJ/mol):

C#CC=O and dimethylamine (CNC), H···N:

distance (Å): energy (kJ/mol)
- 1.70: -10
- 1.90: -22
- 2.10: -24
- 2.30: -23
- 2.50: -20
- 2.80: -15
- 3.10: -11
- 3.60: -7
- 4.10: -5
- 5.10: -2
- 6.10: -1
- 8.10: 0

OC(O)CCCl and benzene (c1ccccc1), H···C:

- 2.04: -11
- 2.24: -21
- 2.44: -23
- 2.64: -22
- 2.84: -19
- 3.14: -15
- 3.44: -11
- 3.94: -7
- 4.44: -5
- 5.44: -2
- 6.44: -1
- 8.44: 0

guanidinium (NC(N)=[NH2+]) and acetone (CC(C)=O), H···O:

- 1.52: -75
- 1.72: -96
- 1.92: -101
- 2.12: -98
- 2.32: -91
- 2.62: -80
- 2.92: -68
- 3.42: -52
- 3.92: -40
- 4.92: -26
- 5.92: -18
- 7.92: -10

fluoromethane (CF) and chloromethane (CCl), C···Cl:

- 3.42: -4
- 3.62: -10
- 3.82: -11
- 4.02: -10
- 4.22: -9
- 4.52: -7
- 4.82: -5
- 5.32: -3
- 5.82: -2
- 6.82: -1
- 7.82: -1
- 9.82: 0

NCCC(Cl)Cl and acetic acid (CC(=O)O), N···H:

- 1.37: -20
- 1.57: -49
- 1.77: -55
- 1.97: -52
- 2.17: -45
- 2.47: -34
- 2.77: -25
- 3.27: -14
- 3.77: -8
- 4.77: -3
- 5.77: -1
- 7.77: 0

O=C=NCS and acetylene (C#C), S···C:

- 3.38: -9
- 3.58: -13
- 3.78: -14
- 3.98: -13
- 4.18: -12
- 4.48: -9
- 4.78: -7
- 5.28: -5
- 5.78: -3
- 6.78: -1
- 7.78: -1
- 9.78: 0